Computed conformers (isolated molecules, atoms numbered as in the SMILES, hydrogens last, from a machine-learned potential, ±0.4 kJ/mol)

NC(=O)[C@H]1[C@H]2CCC[C@@H](CO)[C@@H]2CO[C@H]1COc1ccc[nH]1

conformer	shape	ΔE (kJ/mol)
1	H23-N1-C2-O3 169°; N1-C2-C4-C5 -79°; C8-C9-C10-O11 70°; C9-C10-O11-H36 -174°; O14-C15-C16-O17 -70°; C2 on C4 axial; C6 on C5 equatorial; C9 on C12 equatorial; C16 on C15 equatorial; C4 on C5 equatorial; C10 on C9 equatorial; C13 on C12 equatorial; hydrogen bond N1-H···O14 2.09 Å	0.0
2	H23-N1-C2-O3 8°; N1-C2-C4-C5 -80°; C8-C9-C10-O11 -57°; C9-C10-O11-H36 -178°; O14-C15-C16-O17 -70°; C2 on C4 axial; C6 on C5 equatorial; C9 on C12 equatorial; C16 on C15 equatorial; C4 on C5 equatorial; C10 on C9 equatorial; C13 on C12 equatorial; hydrogen bond N1-H···O14 2.07 Å	3.5
3	H23-N1-C2-O3 171°; N1-C2-C4-C5 -82°; C8-C9-C10-O11 -57°; C9-C10-O11-H36 -175°; O14-C15-C16-O17 178°; C2 on C4 axial; C6 on C5 equatorial; C9 on C12 equatorial; C16 on C15 equatorial; C4 on C5 equatorial; C10 on C9 equatorial; C13 on C12 equatorial; hydrogen bond N1-H···O14 2.08 Å	4.2
4	H23-N1-C2-O3 169°; N1-C2-C4-C5 -81°; C8-C9-C10-O11 -55°; C9-C10-O11-H36 -67°; O14-C15-C16-O17 -177°; C2 on C4 axial; C6 on C5 equatorial; C9 on C12 equatorial; C16 on C15 equatorial; C4 on C5 equatorial; C10 on C9 equatorial; C13 on C12 equatorial; hydrogen bond N1-H···O14 2.08 Å	4.8
5	H23-N1-C2-O3 159°; N1-C2-C4-C5 -75°; C8-C9-C10-O11 -57°; C9-C10-O11-H36 -179°; O14-C15-C16-O17 73°; C2 on C4 axial; C6 on C5 equatorial; C9 on C12 equatorial; C16 on C15 equatorial; C4 on C5 equatorial; C10 on C9 equatorial; C13 on C12 equatorial; hydrogen bond N1-H···O14 2.22 Å; hydrogen bond N22-H···O14 1.97 Å	8.7

NC(=O)[C@H]1[C@H](COC(F)(F)F)CCC[C@H]1Cl

conformer	shape	ΔE (kJ/mol)
1	H17-N1-C2-O3 161°; N1-C2-C4-C5 -52°; C4-C5-C6-O7 178°; C5-C6-O7-C8 178°; C6-O7-C8-F9 60°; C2 on C4 equatorial; C6 on C5 equatorial; Cl16 on C15 axial	0.0
2	H17-N1-C2-O3 13°; N1-C2-C4-C5 -46°; C4-C5-C6-O7 -60°; C5-C6-O7-C8 -179°; C6-O7-C8-F9 -179°; C2 on C4 equatorial; C6 on C5 equatorial; Cl16 on C15 axial	0.7
3	H17-N1-C2-O3 -8°; N1-C2-C4-C5 -88°; C4-C5-C6-O7 79°; C5-C6-O7-C8 -178°; C6-O7-C8-F9 58°; C2 on C4 equatorial; C6 on C5 equatorial; Cl16 on C15 axial	5.7
4	H17-N1-C2-O3 -6°; N1-C2-C4-C5 -85°; C4-C5-C6-O7 76°; C5-C6-O7-C8 100°; C6-O7-C8-F9 -57°; C2 on C4 equatorial; C6 on C5 equatorial; Cl16 on C15 axial	8.8
5	H17-N1-C2-O3 7°; N1-C2-C4-C5 164°; C4-C5-C6-O7 -80°; C5-C6-O7-C8 81°; C6-O7-C8-F9 148°; C2 on C4 equatorial; C6 on C5 equatorial; Cl16 on C15 axial	10.7